Proton affinities, calculated (gas phase, 298.15 K, from a machine-learned potential, ±0.5 kcal/mol):

**OCCC1=NNCC1**

| ion formed | atom | proton affinity (kcal/mol) |
| --- | --- | --- |
| OCCC1=[NH+]NCC1 | N | 224.2 |
| OCCC1=N[NH2+]CC1 | N | 219.8 |

**O=C(C=CC(O)OC(F)(F)F)OC(F)(F)F**

| ion formed | atom | proton affinity (kcal/mol) |
| --- | --- | --- |
| OC(C=CC(=[OH+])OC(F)(F)F)OC(F)(F)F | O | 182.3 |

**NCN=CCO**

| ion formed | atom | proton affinity (kcal/mol) |
| --- | --- | --- |
| NC[NH+]=CCO | N | 228.1 |
| [NH3+]CN=CCO | N | 217.7 |

**O=NOCC(=O)OCC(=O)O**

| ion formed | atom | proton affinity (kcal/mol) |
| --- | --- | --- |
| O=NOCC(=[OH+])OCC(=O)O | O | 197.1 |
| O=NOCC(=O)OCC(O)=[OH+] | O | 193.2 |
| O=NOCC(=O)[OH+]CC(=O)O | O | 180.6 |

**C#CCC(O)CC(=O)OC**

| ion formed | atom | proton affinity (kcal/mol) |
| --- | --- | --- |
| C#CCC(O)CC(=[OH+])OC | O | 208.5 |

**CC(C)(C)CCCCC=O**

| ion formed | atom | proton affinity (kcal/mol) |
| --- | --- | --- |
| CC(C)(C)CCCCC=[OH+] | O | 192.0 |

**O=C1CC(C(F)F)C(=O)N1**

| ion formed | atom | proton affinity (kcal/mol) |
| --- | --- | --- |
| O=C1CC(C(F)F)C(=[OH+])N1 | O | 192.6 |
| O=C1NC(=[OH+])CC1C(F)F | O | 191.9 |

**Brc1ccno1**

| ion formed | atom | proton affinity (kcal/mol) |
| --- | --- | --- |
| Brc1cc[nH+]o1 | N | 199.9 |

**NCc1ccc(CN)nn1**

| ion formed | atom | proton affinity (kcal/mol) |
| --- | --- | --- |
| NCc1ccc(CN)[nH+]n1 | N | 235.9 |
| NCc1ccc(C[NH3+])nn1 | N | 227.2 |

**CN(C#N)c1nnno1**

| ion formed | atom | proton affinity (kcal/mol) |
| --- | --- | --- |
| CN(C#N)c1n[nH+]no1 | N | 180.1 |
| CN(C#N)c1nn[nH+]o1 | N | 173.1 |

**CSc1ccc2c(S)c[nH]c2c1**

| ion formed | atom | proton affinity (kcal/mol) |
| --- | --- | --- |
| C[SH+]c1ccc2c(S)c[nH]c2c1 | S | 206.8 |
| CSc1ccc2c([SH2+])c[nH]c2c1 | S | 194.0 |

**OC(O)C(O)C[SiH3]**

| ion formed | atom | proton affinity (kcal/mol) |
| --- | --- | --- |
| OC(O)C([OH2+])C[SiH3] | O | 194.2 |
| OC([OH2+])C(O)C[SiH3] | O | 190.2 |